**Deprotonation enthalpies (calculated, gas phase, 298.15 K, machine-learned potential, ±0.5 kcal/mol)**

**C[Si](C)(C)CNC(=O)CBr**

ion formed,atom,deprotonation enthalpy (kcal/mol)
C[Si](C)(C)C[N-]C(=O)CBr,N,349.6
C[Si](C)(C)CNC(=O)[CH-]Br,C,365.1

**C[Si](C)(C)CNC(=O)CCc1ccccc1**

ion formed,atom,deprotonation enthalpy (kcal/mol)
C[Si](C)(C)C[N-]C(=O)CCc1ccccc1,N,354.7
C[Si](C)(C)CNC(=O)[CH-]Cc1ccccc1,C,371.1

**C[Si](C)(C)CNC(=O)CF**

ion formed,atom,deprotonation enthalpy (kcal/mol)
C[Si](C)(C)C[N-]C(=O)CF,N,353.9
C[Si](C)(C)CNC(=O)[CH-]F,C,375.3